## Vibrations of CCOc1cc(F)ccc1SC, C9H11FOS, calculated (isolated molecules, harmonic)

Vibrational wavenumbers, cm⁻¹: 58, 74, 96, 116, 125, 164, 201, 236, 242, 259, 316, 360, 394, 404, 474, 533, 588, 628, 662, 728, 732, 756, 817, 835, 859, 918, 962, 977, 996, 1013, 1076, 1101, 1132, 1149, 1189, 1198, 1276, 1306, 1312, 1318, 1348, 1404, 1432, 1455, 1472, 1494, 1496, 1510, 1518, 1534, 1636, 1644, 3018, 3051, 3054, 3064, 3135, 3143, 3143, 3155, 3199, 3224, 3234
Zero-point energy: 478.2 kJ/mol
Entropy at 298.15 K (vibrations below 60 cm^-1 counted as 60): 462.8 J/(mol K)
Rotational constants (GHz): 0.951, 0.654, 0.409